Computed electron affinities of radicals (isolated molecules, 298.15 K, ±2 kJ/mol):

radical: anion; electron affinity (kJ/mol)
CCCC(C)O[O]: CCCC(C)O[O-]; 122
[CH2]C(=O)NC1CCC2CCCC2C1: [CH2-]C(=O)NC1CCC2CCCC2C1; 151
O=C1NC(C2CO2)[C]1Cl: O=C1NC(C2CO2)[C-]1Cl; 214
[CH2]C(=O)NC=C=CCl: [CH2-]C(=O)NC=C=CCl; 219
CC(=O)[N]C1CCC2CCCC2C1: CC(=O)[N-]C1CCC2CCCC2C1; 263
CC(=O)[N]C=C=CCl: CC(=O)[N-]C=C=CCl; 269
CON(c1c([NH])cc(CSc2ccoc2)nc1O)C(F)(F)C(F)F: CON(c1c([NH-])cc(CSc2ccoc2)nc1O)C(F)(F)C(F)F; 297
O=C(O)[CH]C(=O)NCBr: O=C(O)[CH-]C(=O)NCBr; 316
CON(c1c(N)cc(CSc2ccoc2)nc1[O])C(F)(F)C(F)F: CON(c1c(N)cc(CSc2ccoc2)nc1[O-])C(F)(F)C(F)F; 330
O=C1[N]C(C2CO2)C1Cl: O=C1[N-]C(C2CO2)C1Cl; 331
CP(C)c1nccnc1C(=O)[N]c1ccnnn1: CP(C)c1nccnc1C(=O)[N-]c1ccnnn1; 375
O=C(O)CC(=O)[N]CBr: O=C(O)CC(=O)[N-]CBr; 401
[O]C(=O)CC(=O)NCBr: O=C([O-])CC(=O)NCBr; 425